Isomers (computed, gas phase, 298.15 K):

C12H19Br2FN4OSSi (±0.3 kcal/mol)

isomer: enthalpy above the lowest of these (kcal/mol)
C[Si](C)(C)[C@@](Br)(NC1(N[C@H]2C[C@H]2F)COC1)c1nsc(Br)n1: 1.9
C[Si](C)(C)[C@@](Br)(NC1(N[C@@H]2C[C@@H]2F)COC1)c1nsc(Br)n1: 1.9
C[Si](C)(C)[C@@](Br)(NC1(N[C@@H]2C[C@H]2F)COC1)c1nsc(Br)n1: 1.8
C[Si](C)(C)[C@@](Br)(NC1(N[C@H]2C[C@@H]2F)COC1)c1nsc(Br)n1: 0.0

C3H5NO (±0.2 kcal/mol)

C=C/C=N/O: 49.9
C=NCC=O: 27.9
C/N=C/C=O: 23.6
C=NC(C)=O: 13.1
N#CCCO: 9.6
CCN=C=O: 0.0

C7H13ClO2 (±0.5 kcal/mol)

ClCCOCOCC1CC1: 26.7
CO[C@@H]1CC[C@H](CO)[C@H]1Cl: 0.0

C11H12O2 (±0.2 kcal/mol)

CC(=O)O/C=C/c1ccc(C)cc1: 0.1
CC(=O)O/C=C\c1ccc(C)cc1: 0.0

C11H15NO5S (±0.3 kcal/mol)

C#CN1CC[C@@](CC)(S(C)(=O)=O)[C@@H]1C(=O)C(=O)O: 2.5
C#CN1CC[C@@](CC)(S(C)(=O)=O)[C@H]1C(=O)C(=O)O: 0.0

C6H8F2O3 (±0.5 kcal/mol)

CO[C@@H](O)/C=C/C(=O)C(F)F: 47.0
O=C(C[C@@H]1CO1)OCC(F)F: 41.7
COC(=O)[C@@H](O)/C=C/C(F)F: 28.9
O=CC[C@@H](CC(F)F)C(=O)O: 7.1
CCC(=O)OC(=O)CC(F)F: 4.1
CC(=O)C[C@@H](C(=O)O)C(F)F: 0.0

C8H13F3O (±0.2 kcal/mol)

CO[C@@]1(C)CC[C@@H](C(F)(F)F)C1: 0.9
CO[C@@]1(C)CC[C@H](C(F)(F)F)C1: 0.0

C11H13ClN4 (±0.7 kcal/mol)

C[C@@H](c1ccccc1)[C@H](Cl)Cn1ncnn1: 2.1
CN(C)[C@@H](Cl)Nc1cc2ccccc2nn1: 0.0